Computed bond lengths and angles (isolated molecules, atoms numbered as in the SMILES, hydrogens last)

**CC(C)(C[C@H]1CCNN[C@@H]2NCCC[C@H]12)[C@@H]1CCO1**

bond	length (Å)
C1-C2	1.529
C2-C3	1.530
C2-C4	1.542
C4-C5	1.535
C5-C6	1.532
C6-C7	1.521
C7-N8	1.458
N8-N9	1.415
N9-C10	1.469
C10-N11	1.458
N11-C12	1.463
C12-C13	1.526
C13-C14	1.528
C14-C15	1.537
C2-C16	1.528
C16-C17	1.538
C17-C18	1.532
C18-O19	1.443
C15-C5	1.554
O19-C16	1.448
C15-C10	1.533

angle	value (degrees)
C1-C2-C3	110.3
C1-C2-C4	112.1
C1-C2-C16	106.5
C3-C2-C4	112.5
C3-C2-C16	106.0
C4-C2-C16	109.2
C2-C4-C5	119.3
C4-C5-C6	113.7
C4-C5-C15	106.9
C6-C5-C15	115.2
C5-C6-C7	115.4
C6-C7-N8	110.1
C7-N8-N9	114.0
N8-N9-C10	113.4

**CO[C@H]1CN[C@H]2C[C@](C(C)=O)([C@H](Nc3ncno3)SC)C[C@@H]2C1**

bond	length (Å)
C1-O2	1.410
O2-C3	1.423
C3-C4	1.534
C4-N5	1.463
N5-C6	1.451
C6-C7	1.519
C7-C8	1.550
C8-C9	1.530
C9-C10	1.502
C9=O11	1.218
C8-C12	1.548
C12-N13	1.433
N13-C14	1.341
C14:N15	1.306
N15:C16	1.369
C16:N17	1.299
N17:O18	1.423
C12-S19	1.844
S19-C20	1.803
C8-C21	1.566
C21-C22	1.519
C22-C23	1.517
C23-C3	1.526
C22-C6	1.524
O18:C14	1.335

angle	value (degrees)
C1-O2-C3	113.4
O2-C3-C4	110.9
O2-C3-C23	106.6
C4-C3-C23	111.4
C3-C4-N5	114.3
C4-N5-C6	109.2
N5-C6-C7	116.1
N5-C6-C22	114.6
C7-C6-C22	102.5
C6-C7-C8	103.9
C7-C8-C9	115.2
C7-C8-C12	109.8
C7-C8-C21	105.2
C9-C8-C12	107.1

**CO[C@H]1CN[C@H]2C[C@@](C(C)=O)([C@H](Nc3ncno3)SC)C[C@H]2C1**

bond	length (Å)
C1-O2	1.414
O2-C3	1.424
C3-C4	1.527
C4-N5	1.457
N5-C6	1.465
C6-C7	1.528
C7-C8	1.547
C8-C9	1.536
C9-C10	1.511
C9=O11	1.211
C8-C12	1.539
C12-N13	1.450
N13-C14	1.342
C14:N15	1.307
N15:C16	1.369
C16:N17	1.300
N17:O18	1.425
C12-S19	1.813
S19-C20	1.802
C8-C21	1.556
C21-C22	1.529
C22-C23	1.529
C23-C3	1.522
C22-C6	1.536
O18:C14	1.335

angle	value (degrees)
C1-O2-C3	113.4
O2-C3-C4	110.8
O2-C3-C23	108.2
C4-C3-C23	109.9
C3-C4-N5	112.1
C4-N5-C6	111.2
N5-C6-C7	110.8
N5-C6-C22	113.3
C7-C6-C22	103.6
C6-C7-C8	107.1
C7-C8-C9	111.7
C7-C8-C12	112.9
C7-C8-C21	105.0
C9-C8-C12	110.2

**CS[C@H](C)Br**

bond	length (Å)
C1-S2	1.797
S2-C3	1.782
C3-C4	1.513
C3-Br5	1.976

angle	value (degrees)
C1-S2-C3	99.8
S2-C3-C4	110.1
S2-C3-Br5	112.4
C4-C3-Br5	108.9

**O=S(=O)(c1ccccc1)[C@]12CCCCCC[C@H]1CNCC2**

bond	length (Å)
O1=S2	1.437
S2=O3	1.438
S2-C4	1.774
C4:C5	1.391
C5:C6	1.390
C6:C7	1.391
C7:C8	1.392
C8:C9	1.390
S2-C10	1.832
C10-C11	1.544
C11-C12	1.540
C12-C13	1.528
C13-C14	1.531
C14-C15	1.525
C15-C16	1.532
C16-C17	1.544
C17-C18	1.538
C18-N19	1.461
N19-C20	1.458
C20-C21	1.521
C9:C4	1.392
C17-C10	1.559
C21-C10	1.542

angle	value (degrees)
O1-S2-O3	119.1
O1-S2-C4	107.3
O1-S2-C10	107.7
O3-S2-C4	106.0
O3-S2-C10	110.0
C4-S2-C10	105.9
S2-C4-C5	119.8
S2-C4-C9	119.0
C5-C4-C9	121.1
C4-C5-C6	119.3
C5-C6-C7	120.1
C6-C7-C8	120.3
C7-C8-C9	120.0
C8-C9-C4	119.3

**CN[C@H]1CC[C@H](C)[C@H]([C@H](OC)c2ncccc2NO)N1**

bond	length (Å)
C1-N2	1.455
N2-C3	1.467
C3-C4	1.530
C4-C5	1.526
C5-C6	1.531
C6-C7	1.527
C6-C8	1.533
C8-C9	1.525
C9-O10	1.429
O10-C11	1.416
C9-C12	1.513
C12:N13	1.334
N13:C14	1.336
C14:C15	1.386
C15:C16	1.387
C16:C17	1.390
C17-N18	1.407
N18-O19	1.424
C8-N20	1.461
N20-C3	1.453
C17:C12	1.409

angle	value (degrees)
C1-N2-C3	113.4
N2-C3-C4	114.7
N2-C3-N20	111.9
C4-C3-N20	108.7
C3-C4-C5	111.4
C4-C5-C6	111.5
C5-C6-C7	111.7
C5-C6-C8	107.4
C7-C6-C8	113.4
C6-C8-C9	113.3
C6-C8-N20	110.0
C9-C8-N20	107.7
C8-C9-O10	106.5
C8-C9-C12	113.1